# Bond dissociation enthalpy by substituent (computed, isolated molecules, 298.15 K, machine-learned potential, ±0.02 eV)

substituent: molecule | product | bond dissociation enthalpy (eV)
- mercapto: NCC1CC(=O)N(S)C1 | NCC1[CH]C(=O)N(S)C1 + [H] | 4.091
- hydroxy: NCC1CC(=O)N(O)C1 | NCC1[CH]C(=O)N(O)C1 + [H] | 4.099
- carboxy: NCC1CC(=O)N(C(=O)O)C1 | NCC1[CH]C(=O)N(C(=O)O)C1 + [H] | 4.099
- acetyl: CC(=O)N1CC(CN)CC1=O | CC(=O)N1CC(CN)[CH]C1=O + [H] | 4.100
- vinyl: C=CN1CC(CN)CC1=O | C=CN1CC(CN)[CH]C1=O + [H] | 4.104
- formyl: NCC1CC(=O)N(C=O)C1 | NCC1[CH]C(=O)N(C=O)C1 + [H] | 4.105
- nitro: NCC1CC(=O)N([N+](=O)[O-])C1 | NCC1[CH]C(=O)N([N+](=O)[O-])C1 + [H] | 4.109
- methoxycarbonyl: COC(=O)N1CC(CN)CC1=O | COC(=O)N1CC(CN)[CH]C1=O + [H] | 4.117
- carbamoyl: NCC1CC(=O)N(C(N)=O)C1 | NCC1[CH]C(=O)N(C(N)=O)C1 + [H] | 4.117
- fluoro: NCC1CC(=O)N(F)C1 | NCC1[CH]C(=O)N(F)C1 + [H] | 4.118
- ethynyl: C#CN1CC(CN)CC1=O | C#CN1CC(CN)[CH]C1=O + [H] | 4.122
- methylsulfonyl: CS(=O)(=O)N1CC(CN)CC1=O | CS(=O)(=O)N1CC(CN)[CH]C1=O + [H] | 4.124
- methylthio: CSN1CC(CN)CC1=O | CSN1CC(CN)[CH]C1=O + [H] | 4.125
- amino: NCC1CC(=O)N(N)C1 | NCC1[CH]C(=O)N(N)C1 + [H] | 4.128
- cyclopropyl: NCC1CC(=O)N(C2CC2)C1 | NCC1[CH]C(=O)N(C2CC2)C1 + [H] | 4.129
- cyano: N#CN1CC(CN)CC1=O | N#CN1CC(CN)[CH]C1=O + [H] | 4.129
- phenyl: NCC1CC(=O)N(c2ccccc2)C1 | NCC1[CH]C(=O)N(c2ccccc2)C1 + [H] | 4.130
- acetamido: CC(=O)NN1CC(CN)CC1=O | CC(=O)NN1CC(CN)[CH]C1=O + [H] | 4.133
- methoxy: CON1CC(CN)CC1=O | CON1CC(CN)[CH]C1=O + [H] | 4.137
- aminomethyl: NCC1CC(=O)N(CN)C1 | NCC1[CH]C(=O)N(CN)C1 + [H] | 4.138
- methyl: CN1CC(CN)CC1=O | CN1CC(CN)[CH]C1=O + [H] | 4.138
- chloro: NCC1CC(=O)N(Cl)C1 | NCC1[CH]C(=O)N(Cl)C1 + [H] | 4.138
- hydroxymethyl: NCC1CC(=O)N(CO)C1 | NCC1[CH]C(=O)N(CO)C1 + [H] | 4.139
- tert-butyl: CC(C)(C)N1CC(CN)CC1=O | CC(C)(C)N1CC(CN)[CH]C1=O + [H] | 4.140
- bromo: NCC1CC(=O)N(Br)C1 | NCC1[CH]C(=O)N(Br)C1 + [H] | 4.141
- benzyl: NCC1CC(=O)N(Cc2ccccc2)C1 | NCC1[CH]C(=O)N(Cc2ccccc2)C1 + [H] | 4.142
- acetoxy: CC(=O)ON1CC(CN)CC1=O | CC(=O)ON1CC(CN)[CH]C1=O + [H] | 4.144
- dimethylamino: CN(C)N1CC(CN)CC1=O | CN(C)N1CC(CN)[CH]C1=O + [H] | 4.145
- trifluoromethyl: NCC1CC(=O)N(C(F)(F)F)C1 | NCC1[CH]C(=O)N(C(F)(F)F)C1 + [H] | 4.148
- ethyl: CCN1CC(CN)CC1=O | CCN1CC(CN)[CH]C1=O + [H] | 4.148
- isopropyl: CC(C)N1CC(CN)CC1=O | CC(C)N1CC(CN)[CH]C1=O + [H] | 4.157
- H: NCC1CNC(=O)C1 | NCC1[CH]C(=O)NC1 + [H] | 4.160